## Computed bond dissociation enthalpies (gas phase, 298.15 K, machine-learned potential, ±0.5 kcal/mol)

### Cc1ccc(C=CC#N)cc1

bond  radicals formed                              bond dissociation enthalpy (kcal/mol)
C-C   [CH3] (methyl radical) + N#CC=Cc1cc[c]cc1    104.0
C-C   Cc1cc[c]cc1 + [CH]=CC#N                      120.5
C-C   [CH]=Cc1ccc(C)cc1 + [C]#N                    133.1
C-H   [CH2]c1ccc(C=CC#N)cc1 + [H] (hydrogen atom)  87.9
C-H   Cc1[c]cc(C=CC#N)cc1 + [H] (hydrogen atom)    112.8
C-H   Cc1c[c]c(C=CC#N)cc1 + [H] (hydrogen atom)    112.0
C-H   Cc1ccc([C]=CC#N)cc1 + [H] (hydrogen atom)    106.2
C-H   Cc1ccc(C=[C]C#N)cc1 + [H] (hydrogen atom)    106.4

### N#CC=CC(F)(F)F

bond  radicals formed                         bond dissociation enthalpy (kcal/mol)
C-C   [C]#N + [CH]=CC(F)(F)F                  130.3
C-C   [CH]=CC#N + F[C](F)F                    108.5
C-F   N#CC=C[C](F)F + [F] (fluorine atom)     109.9
C-H   N#C[C]=CC(F)(F)F + [H] (hydrogen atom)  108.5
C-H   N#CC=[C]C(F)(F)F + [H] (hydrogen atom)  116.0

### N#CC=CCCl

bond  radicals formed                     bond dissociation enthalpy (kcal/mol)
C-C   [C]#N + [CH]=CCCl                   132.0
C-C   [CH]=CC#N + [CH2]Cl                 101.3
C-Cl  [CH2]C=CC#N + [Cl] (chlorine atom)  65.6
C-H   N#C[C]=CCCl + [H] (hydrogen atom)   107.6
C-H   N#CC=[C]CCl + [H] (hydrogen atom)   110.2
C-H   N#CC=C[CH]Cl + [H] (hydrogen atom)  81.2

### N#CC=Cc1ccc(C#N)cc1

bond  radicals formed                              bond dissociation enthalpy (kcal/mol)
C-C   [C]#N + [CH]=Cc1ccc(C#N)cc1                  131.3
C-C   [CH]=CC#N + N#Cc1cc[c]cc1                    119.0
C-C   N#CC=Cc1cc[c]cc1 + [C]#N                     132.9
C-H   N#C[C]=Cc1ccc(C#N)cc1 + [H] (hydrogen atom)  106.4
C-H   N#CC=[C]c1ccc(C#N)cc1 + [H] (hydrogen atom)  105.7
C-H   N#CC=Cc1[c]cc(C#N)cc1 + [H] (hydrogen atom)  113.9
C-H   N#CC=Cc1c[c]c(C#N)cc1 + [H] (hydrogen atom)  114.9

### N#CC=Cc1ccc([N+](=O)[O-])cc1

bond  radicals formed                                       bond dissociation enthalpy (kcal/mol)
C-C   [C]#N + [CH]=Cc1ccc([N+](=O)[O-])cc1                  131.1
C-C   [CH]=CC#N + O=[N+]([O-])c1cc[c]cc1                    119.0
C-H   N#C[C]=Cc1ccc([N+](=O)[O-])cc1 + [H] (hydrogen atom)  106.4
C-H   N#CC=[C]c1ccc([N+](=O)[O-])cc1 + [H] (hydrogen atom)  105.7
C-H   N#CC=Cc1[c]cc([N+](=O)[O-])cc1 + [H] (hydrogen atom)  112.8
C-H   N#CC=Cc1c[c]c([N+](=O)[O-])cc1 + [H] (hydrogen atom)  115.9
C-N   N#CC=Cc1cc[c]cc1 + O=[N+][O-]                         72.6

### C#CC=CC(=O)CC(C)C

bond  radicals formed                                bond dissociation enthalpy (kcal/mol)
C-C   [C]#C + [CH]=CC(=O)CC(C)C                      137.7
C-C   [CH]=CC#C + CC(C)C[C]=O                        97.8
C-C   C#CC=C[C]=O + [CH2]C(C)C                       84.5
C-C   C#CC=CC([CH2])=O + C[CH]C (isopropyl radical)  83.3
C-C   C#CC=CC(=O)C[CH]C + [CH3] (methyl radical)     88.3
C-H   [C]#CC=CC(=O)CC(C)C + [H] (hydrogen atom)      132.0
C-H   C#C[C]=CC(=O)CC(C)C + [H] (hydrogen atom)      100.4
C-H   C#CC=[C]C(=O)CC(C)C + [H] (hydrogen atom)      112.0
C-H   C#CC=CC(=O)[CH]C(C)C + [H] (hydrogen atom)     91.1
C-H   C#CC=CC(=O)C[C](C)C + [H] (hydrogen atom)      96.7
C-H   C#CC=CC(=O)CC([CH2])C + [H] (hydrogen atom)    101.8

### C#CC=CC(=O)CCC(C)=O

bond  radicals formed                                bond dissociation enthalpy (kcal/mol)
C-C   [C]#C + [CH]=CC(=O)CCC(C)=O                    137.8
C-C   [CH]=CC#C + CC(=O)CC[C]=O                      99.2
C-C   C#CC=C[C]=O + [CH2]CC(C)=O                     85.9
C-C   C#CC=CC([CH2])=O + [CH2]C(C)=O                 81.2
C-C   C#CC=CC(=O)C[CH2] + C[C]=O (acetyl radical)    85.2
C-C   C#CC=CC(=O)CC[C]=O + [CH3] (methyl radical)    86.1
C-H   [C]#CC=CC(=O)CCC(C)=O + [H] (hydrogen atom)    132.0
C-H   C#C[C]=CC(=O)CCC(C)=O + [H] (hydrogen atom)    100.3
C-H   C#CC=[C]C(=O)CCC(C)=O + [H] (hydrogen atom)    111.7
C-H   C#CC=CC(=O)[CH]CC(C)=O + [H] (hydrogen atom)   92.6
C-H   C#CC=CC(=O)C[CH]C(C)=O + [H] (hydrogen atom)   93.5
C-H   C#CC=CC(=O)CCC([CH2])=O + [H] (hydrogen atom)  97.2

### C#CC=CC(=O)Cc1ccc(Cl)cc1

bond  radicals formed                                    bond dissociation enthalpy (kcal/mol)
C-C   [C]#C + [CH]=CC(=O)Cc1ccc(Cl)cc1                   137.6
C-C   [CH]=CC#C + O=[C]Cc1ccc(Cl)cc1                     98.5
C-C   C#CC=C[C]=O + [CH2]c1ccc(Cl)cc1                    71.3
C-C   C#CC=CC([CH2])=O + Clc1cc[c]cc1                    98.1
C-Cl  C#CC=CC(=O)Cc1cc[c]cc1 + [Cl] (chlorine atom)      97.0
C-H   [C]#CC=CC(=O)Cc1ccc(Cl)cc1 + [H] (hydrogen atom)   132.1
C-H   C#C[C]=CC(=O)Cc1ccc(Cl)cc1 + [H] (hydrogen atom)   99.9
C-H   C#CC=[C]C(=O)Cc1ccc(Cl)cc1 + [H] (hydrogen atom)   111.7
C-H   C#CC=CC(=O)[CH]c1ccc(Cl)cc1 + [H] (hydrogen atom)  84.2
C-H   C#CC=CC(=O)Cc1[c]cc(Cl)cc1 + [H] (hydrogen atom)   112.9
C-H   C#CC=CC(=O)Cc1c[c]c(Cl)cc1 + [H] (hydrogen atom)   114.5